Proton affinities of c1cc2c(o1)CSCC2 (computed, isolated molecules, 298.15 K, ±0.5 kcal/mol):

ion formed: atom; proton affinity (kcal/mol)
c1cc2c(o1)C[SH+]CC2: S; 200.6